Reaction enthalpies from bond strengths, calculated (gas phase, 298.15 K, bond dissociation enthalpies in kcal/mol, machine-learned potential, ±0.5 kcal/mol)

NC(=O)c1ccnc(Br)c1 + ClCl -> NC(=O)c1cc(Br)ncc1Cl + Cl: ΔH -25.7 kcal/mol
  broken: C-H in NC(=O)c1ccnc(Br)c1 112.7, Cl-Cl in ClCl 57.8
  formed: C-Cl in NC(=O)c1cc(Br)ncc1Cl 93.2, H-Cl in Cl 103.0

CC(=O)Oc1ccc2cc(C(=O)O)oc2c1 + BrBr -> CC(=O)Oc1ccc2cc(Br)oc2c1 + O=C(O)Br: ΔH 3.0 kcal/mol
  broken: C-C in CC(=O)Oc1ccc2cc(C(=O)O)oc2c1 111.9, Br-Br in BrBr 46.0
  formed: C-Br in CC(=O)Oc1ccc2cc(Br)oc2c1 86.1, C-Br in O=C(O)Br 68.8

CCCOC(=O)CC(=O)O + [H][H] -> C + CCOC(=O)CC(=O)O: ΔH -12.8 kcal/mol
  broken: C-C in CCCOC(=O)CC(=O)O 90.7, H-H in [H][H] 104.1
  formed: C-H in C 104.7, C-H in CCOC(=O)CC(=O)O 102.9